Bond dissociation enthalpy by substituent, calculated (gas phase, 298.15 K, ±0.5 kcal/mol)

substituent	molecule	product	bond dissociation enthalpy (kcal/mol)
trifluoromethyl	CCc1cc2cccc(C(F)(F)F)c2[nH]1	CCc1cc2[c]ccc(C(F)(F)F)c2[nH]1 + [H]	113.2
vinyl	C=Cc1cccc2cc(CC)[nH]c12	C=Cc1cc[c]c2cc(CC)[nH]c12 + [H]	113.2
fluoro	CCc1cc2cccc(F)c2[nH]1	CCc1cc2[c]ccc(F)c2[nH]1 + [H]	113.9
methoxy	CCc1cc2cccc(OC)c2[nH]1	CCc1cc2[c]ccc(OC)c2[nH]1 + [H]	113.8
acetamido	CCc1cc2cccc(NC(C)=O)c2[nH]1	CCc1cc2[c]ccc(NC(C)=O)c2[nH]1 + [H]	113.6

substituent	molecule	product	bond dissociation enthalpy (kcal/mol)
mercapto	CN1CCOC(S)C1	CN1[CH]C(S)OCC1 + [H]	91.7
benzyl	CN1CCOC(Cc2ccccc2)C1	CN1[CH]C(Cc2ccccc2)OCC1 + [H]	93.0
ethynyl	C#CC1CN(C)CCO1	C#CC1[CH]N(C)CCO1 + [H]	93.5
cyano	CN1CCOC(C#N)C1	CN1[CH]C(C#N)OCC1 + [H]	92.4
acetyl	CC(=O)C1CN(C)CCO1	CC(=O)C1[CH]N(C)CCO1 + [H]	92.8